Relaxed molecules, calculated positions (bohr). Atoms in no particular order

{"atoms": ["H", "H", "C", "H", "O", "C", "H", "H", "H", "C", "H", "H", "N", "H", "C", "C", "C", "C", "H", "S", "H", "C", "H", "H", "C"],
 "positions": [[2.318, 2.104, 4.519], [-4.263, -0.163, -0.589], [4.006, 3.491, 0.937], [1.468, -1.321, -5.551], [-2.234, -4.283, -3.359], [-2.781, 1.959, 2.593], [4.181, 4.853, -2.986], [-4.183, 3.462, 2.409], [-1.324, -2.892, 3.539], [1.957, -2.861, -4.278], [-3.133, -4.455, 1.214], [3.659, -2.352, -3.241], [0.043, -2.688, -0.115], [5.976, 3.561, 1.456], [2.029, 2.714, 2.591], [-0.276, -3.352, -2.576], [-3.831, -0.464, 1.405], [3.123, 4.167, -1.39], [1.551, -1.62, 0.328], [-0.097, 3.868, -1.57], [-5.612, -0.919, 2.343], [-0.314, 2.804, 1.497], [-2.492, 1.659, 4.614], [2.306, -4.536, -5.411], [-2.075, -2.743, 1.624]]}

Bonds of each atom but hydrogen, with their lengths:
C3: H14 2.038, C15 2.692, C18 2.579
O5: C16 2.305
C6: H8 2.064, C17 2.896, C22 2.829, H23 2.063
C10: H4 2.057, H12 2.057, C16 2.850, H24 2.052
N13: C16 2.569, H19 1.900, C25 2.741
C15: H1 2.043, C3 2.692, C22 2.587
C16: O5 2.305, C10 2.850, N13 2.569
C17: H2 2.062, C6 2.896, H21 2.064, C25 2.885
C18: C3 2.579, H7 2.034, S20 3.239
S20: C18 3.239, C22 3.254
C22: C6 2.829, C15 2.587, S20 3.254
C25: H9 2.062, H11 2.054, N13 2.741, C17 2.885

Double bond: O5=C16
Aromatic bonds: C3:C15, C3:C18, C15:C22, C18:S20, S20:C22

SMILES: CC(=O)NCCCc1cccs1

Atoms in the order of the SMILES: C10, C16, O5, N13, C25, C17, C6, C22, C15, C3, C18, S20

---

{"atoms": ["H", "C", "C", "H", "H", "H", "H", "H", "C", "C", "C", "C", "C", "H", "H", "C", "H", "H", "C", "H", "H", "H", "H", "C", "C", "H", "Si", "H", "H", "H", "C", "H", "C", "H"],
 "positions": [[-2.746, 1.752, -0.478], [2.909, 4.772, 5.859], [0.278, -6.036, -3.482], [-2.839, 2.968, 3.695], [6.305, 4.792, 3.641], [2.382, -0.39, -2.029], [-2.356, 0.256, -5.301], [-5.175, -5.435, -0.787], [0.318, -0.423, -2.184], [-0.734, 2.004, -0.866], [-0.446, 0.796, -4.746], [4.301, 4.396, 3.66], [0.538, 2.983, 1.462], [-1.867, 4.772, -3.934], [4.235, 3.22, -0.207], [0.335, 4.254, 5.863], [-0.352, -5.623, -5.403], [0.815, 0.521, -6.347], [-0.429, 3.392, -3.423], [-0.766, 4.54, 7.562], [2.337, -6.113, -3.497], [-0.46, -6.14, 2.703], [2.272, -4.308, 2.156], [3.125, 3.509, 1.488], [-4.439, -3.572, -1.273], [-5.172, -3.082, -3.137], [-0.903, -3.595, -1.217], [1.429, 4.269, -3.546], [-0.466, -2.873, 3.386], [3.823, 5.464, 7.551], [0.212, -4.3, 2.058], [-5.212, -2.226, 0.084], [-0.832, 3.367, 3.68], [-0.419, -7.913, -2.984]]}

Bonds of each atom but hydrogen, with their lengths:
C2: C12 2.630, C16 2.626, H30 2.044
C3: H17 2.063, H21 2.060, Si27 3.533, H34 2.063
C9: H6 2.070, C10 2.955, C11 2.938, Si27 3.534
C10: H1 2.065, C9 2.955, C13 2.828, C19 2.925
C11: H7 2.061, C9 2.938, H18 2.056, C19 2.914
C12: C2 2.630, H5 2.043, C24 2.624
C13: C10 2.828, C24 2.640, C33 2.635
C16: C2 2.626, H20 2.045, C33 2.629
C19: C10 2.925, C11 2.914, H14 2.058, H28 2.058
C24: C12 2.624, C13 2.640, H15 2.047
C25: H8 2.061, H26 2.062, Si27 3.537, H32 2.062
Si27: C3 3.533, C9 3.534, C25 3.537, C31 3.531
C31: H22 2.062, H23 2.062, Si27 3.531, H29 2.064
C33: H4 2.046, C13 2.635, C16 2.629

Aromatic bonds: C2:C12, C2:C16, C12:C24, C13:C24, C13:C33, C16:C33

SMILES: C[Si](C)(C)[C@H]1CC[C@@H]1c1ccccc1

Atoms in the order of the SMILES: C31, Si27, C3, C25, C9, C11, C19, C10, C13, C24, C12, C2, C16, C33

---

{"atoms": ["H", "O", "C", "C", "C", "N", "C", "H", "C", "H", "H", "H", "O", "H", "C", "H"],
 "positions": [[-2.206, 0.702, -2.545], [-2.77, 0.976, 1.308], [-1.132, 0.824, -0.778], [0.457, -1.495, -0.532], [2.044, -5.316, 1.448], [-2.309, 7.145, -1.371], [0.587, 3.166, -0.924], [-0.935, -2.848, 2.964], [0.358, -3.109, 1.406], [-3.894, 2.382, 1.063], [1.871, 3.026, -2.528], [1.781, -1.837, -2.063], [2.097, -6.849, 3.142], [1.698, 3.297, 0.802], [-0.955, 5.44, -1.191], [3.309, -5.501, -0.204]]}

Bonds of each atom but hydrogen, with their lengths:
O2: C3 2.657, H10 1.817
C3: H1 2.071, O2 2.657, C4 2.822, C7 2.909
C4: C3 2.822, C9 2.524, H12 2.053
C5: C9 2.778, O13 2.285, H16 2.089
N6: C15 2.185
C7: C3 2.909, H11 2.059, H14 2.057, C15 2.760
C9: C4 2.524, C5 2.778, H8 2.041
O13: C5 2.285
C15: N6 2.185, C7 2.760

Double bonds: C4=C9, C5=O13
Triple bond: N6#C15

C3 [C@H]: H1, O2, C4 anticlockwise seen from C7
C4=C9 E: C3 and C5 on opposite sides

SMILES: N#CC[C@H](O)/C=C/C=O

Atoms in the order of the SMILES: N6, C15, C7, C3, O2, C4, C9, C5, O13

---

{"atoms": ["N", "C", "H", "H", "H", "H", "H", "O", "H", "C", "C", "H", "O", "C", "C", "C", "H", "C", "C", "H", "N", "H", "C"],
 "positions": [[3.916, 3.498, 0.221], [-3.302, -2.231, -0.061], [-5.677, 3.483, -3.66], [1.864, -3.367, 3.727], [-1.577, 3.748, -1.422], [0.519, 1.075, 3.041], [-6.792, -3.837, -1.373], [2.334, 5.076, 0.807], [-2.732, -3.926, 0.928], [-2.66, 2.017, -1.381], [-5.588, -2.183, -1.356], [2.988, 0.51, -2.123], [6.151, 3.92, -0.15], [3.079, 0.827, -0.092], [4.63, -1.164, 1.323], [0.693, -0.037, 1.313], [5.448, -0.359, 3.03], [-1.781, -0.088, -0.063], [-4.966, 1.87, -2.622], [1.704, -3.952, 0.426], [-6.436, -0.184, -2.635], [6.079, -2.152, 0.263], [2.109, -2.54, 1.865]]}

Bonds of each atom but hydrogen, with their lengths:
N1: O8 2.310, O13 2.305, C14 2.817
C2: H9 2.044, C11 2.628, C18 2.628
O8: N1 2.310
C10: H5 2.042, C18 2.635, C19 2.623
C11: C2 2.628, H7 2.046, N21 2.520
O13: N1 2.305
C14: N1 2.817, H12 2.058, C15 2.893, C16 2.901
C15: C14 2.893, H17 2.057, H22 2.049, C23 2.923
C16: H6 2.062, C14 2.901, C18 2.831, C23 2.928
C18: C2 2.628, C10 2.635, C16 2.831
C19: H3 2.046, C10 2.623, N21 2.526
N21: C11 2.520, C19 2.526
C23: H4 2.052, C15 2.923, C16 2.928, H20 2.056

Double bond: N1=O8
Aromatic bonds: C2:C11, C2:C18, C10:C18, C10:C19, C11:N21, C19:N21

SMILES: O=[N+]([O-])[C@H]1CC[C@@H]1c1ccncc1

Atoms in the order of the SMILES: O8, N1, O13, C14, C15, C23, C16, C18, C10, C19, N21, C11, C2

---

{"atoms": ["H", "O", "C", "C", "H", "C", "C", "H", "H", "H", "H", "H", "C", "C", "H", "C", "C", "H", "O", "C", "H", "H", "H"],
 "positions": [[-3.752, 5.452, -2.951], [-0.218, -3.298, 2.546], [1.359, 0.415, -1.156], [-3.137, 3.655, -2.202], [3.307, -7.051, -0.228], [1.246, 2.573, 2.945], [1.932, -2.049, -1.173], [2.891, 5.356, 5.23], [-3.588, -0.347, -2.273], [-1.848, 0.598, 1.334], [2.184, 1.633, -2.582], [3.171, -2.764, -2.634], [-0.3, 1.803, 0.694], [0.897, -3.923, 0.631], [1.95, 1.0, 4.044], [-4.162, 1.482, -2.965], [1.759, 4.952, 3.581], [0.422, -7.064, -1.867], [-1.279, 4.012, -0.475], [1.292, -6.66, -0.043], [-5.65, 1.563, -4.353], [1.043, 6.52, 2.492], [0.474, -7.859, 1.406]]}

Bonds of each atom but hydrogen, with their lengths:
O2: C14 2.302
C3: C7 2.530, H11 2.049, C13 2.846
C4: H1 2.042, C16 2.521, O19 2.562
C6: C13 2.837, H15 2.044, C17 2.515
C7: C3 2.530, H12 2.045, C14 2.800
C13: C3 2.846, C6 2.837, H10 2.063, O19 2.684
C14: O2 2.302, C7 2.800, C20 2.846
C16: C4 2.521, H9 2.038, H21 2.036
C17: C6 2.515, H8 2.041, H22 2.039
O19: C4 2.562, C13 2.684
C20: H5 2.061, C14 2.846, H18 2.061, H23 2.051

Double bonds: O2=C14, C3=C7, C4=C16, C6=C17

C13 [C@H]: H10, C6, C3 anticlockwise seen from O19
C3=C7 Z: C13 and C14 on the same side

SMILES: C=CO[C@H](C=C)/C=C\C(C)=O

Atoms in the order of the SMILES: C16, C4, O19, C13, C6, C17, C3, C7, C14, C20, O2

---

{"atoms": ["H", "C", "H", "H", "C", "C", "C", "H", "H", "H", "O", "O", "C", "H", "H", "H", "H", "C", "H", "C", "C", "C", "C", "H"],
 "positions": [[-6.734, 0.126, -5.501], [5.248, -4.182, 2.568], [-7.205, -1.651, -2.678], [5.999, -6.023, 2.292], [3.344, 0.429, 3.269], [-2.542, -0.503, -0.466], [3.933, 2.163, 1.015], [5.858, 1.932, 0.334], [-1.267, 3.035, 0.972], [-1.773, -2.323, -1.076], [-0.87, -0.601, 4.851], [-3.526, 2.868, -3.291], [0.44, 0.198, 3.173], [1.721, 2.843, -2.437], [-3.937, -0.941, 0.997], [2.424, -0.361, -1.811], [3.677, 4.126, 1.595], [-3.916, 0.701, -2.666], [-4.854, -2.583, -4.821], [-0.48, 1.153, 0.621], [4.415, -2.093, 2.927], [-5.807, -0.944, -4.016], [1.925, 1.446, -0.945], [3.921, 1.188, 5.093]]}

Bonds of each atom but hydrogen, with their lengths:
C2: H4 2.007, C21 2.277
C5: C7 2.904, C13 2.915, C21 2.761, H24 2.058
C6: H10 2.068, H15 2.068, C18 2.860, C20 2.859
C7: C5 2.904, H8 2.055, H17 2.063, C23 2.896
O11: C13 2.274
O12: C18 2.289
C13: C5 2.915, O11 2.274, C20 2.876
C18: C6 2.860, O12 2.289, C22 2.847
C20: C6 2.859, H9 2.070, C13 2.876, C23 2.885
C21: C2 2.277, C5 2.761
C22: H1 2.052, H3 2.060, C18 2.847, H19 2.060
C23: C7 2.896, H14 2.054, H16 2.065, C20 2.885

Double bonds: O11=C13, O12=C18
Triple bond: C2#C21

C20 [C@@H]: H9, C6, C13 clockwise seen from C23

SMILES: C#C[C@H]1CC[C@@H](CC(C)=O)C1=O

Atoms in the order of the SMILES: C2, C21, C5, C7, C23, C20, C6, C18, C22, O12, C13, O11

---

{"atoms": ["C", "C", "O", "H", "H", "H", "H", "H", "H", "C", "H", "H", "C", "H", "H", "H", "C", "C", "H", "C", "O", "H", "H", "C", "H", "O", "C", "H"],
 "positions": [[3.715, 1.888, -4.485], [2.396, 3.858, -0.425], [0.387, -0.691, 2.72], [0.005, -0.997, -3.505], [0.82, 4.794, -1.366], [5.351, 3.138, -4.584], [-6.785, -2.87, 0.317], [6.915, 1.375, -0.488], [4.026, 5.119, -0.492], [-0.429, -1.291, 0.35], [-7.868, -0.877, 6.333], [-5.365, 0.108, 0.287], [5.283, 0.114, -0.422], [4.182, 0.141, -5.476], [-2.898, -3.564, -1.788], [2.152, 2.795, -5.477], [-5.175, -1.804, 1.038], [0.754, -0.392, -1.699], [-0.787, -1.378, 3.943], [-2.686, -3.002, 0.179], [-3.874, -2.078, 5.412], [1.888, 3.551, 1.544], [5.791, -1.647, -1.367], [3.019, 1.354, -1.732], [4.856, -0.303, 1.544], [-7.838, -0.972, 4.511], [-5.489, -1.649, 3.853], [-2.346, -4.719, 1.276]]}

Bonds of each atom but hydrogen, with their lengths:
C1: H6 2.061, H14 2.062, H16 2.061, C24 2.889
C2: H5 2.060, H9 2.062, H22 2.057, C24 2.892
O3: C10 2.577, H19 1.829
C10: O3 2.577, C18 2.531, C20 2.837
C13: H8 2.063, H23 2.062, C24 2.895, H25 2.055
C17: H7 2.061, H12 2.063, C20 2.893, C27 2.837
C18: H4 2.047, C10 2.531, C24 2.860
C20: C10 2.837, H15 2.057, C17 2.893, H28 2.066
O21: C27 2.285
C24: C1 2.889, C2 2.892, C13 2.895, C18 2.860
O26: H11 1.825, C27 2.532
C27: C17 2.837, O21 2.285, O26 2.532

Double bonds: C10=C18, O21=C27

C18=C10 Z: C24 and O3 on the same side

SMILES: CC(C)(C)/C=C(\O)CCC(=O)O

Atoms in the order of the SMILES: C2, C24, C1, C13, C18, C10, O3, C20, C17, C27, O21, O26

---

{"atoms": ["H", "H", "F", "C", "C", "C", "F", "C", "C", "C", "H", "C", "C", "O", "H", "H", "H"],
 "positions": [[5.674, -1.661, -1.101], [-2.844, -0.893, -3.714], [5.9, -1.396, 3.759], [1.684, -0.905, -1.567], [-0.632, -0.191, 2.266], [-0.593, -0.38, -0.362], [-5.686, 2.938, -3.75], [-3.57, 2.75, -2.324], [-2.961, 0.014, -1.868], [1.555, -0.528, 3.675], [1.743, -1.051, -3.606], [3.781, -1.057, 2.41], [3.896, -1.251, -0.192], [-2.504, 4.582, -1.63], [-4.605, -0.808, -0.932], [-2.389, 0.227, 3.225], [1.552, -0.392, 5.71]]}

Bonds of each atom but hydrogen, with their lengths:
F3: C12 2.535
C4: C6 2.629, H11 2.045, C13 2.627
C5: C6 2.635, C10 2.623, H16 2.045
C6: C4 2.629, C5 2.635, C9 2.834
F7: C8 2.559
C8: F7 2.559, C9 2.840, O14 2.230
C9: H2 2.060, C6 2.834, C8 2.840, H15 2.063
C10: C5 2.623, C12 2.614, H17 2.040
C12: F3 2.535, C10 2.614, C13 2.612
C13: H1 2.039, C4 2.627, C12 2.612
O14: C8 2.230

Double bond: C8=O14
Aromatic bonds: C4:C6, C4:C13, C5:C6, C5:C10, C10:C12, C12:C13

SMILES: O=C(F)Cc1ccc(F)cc1

Atoms in the order of the SMILES: O14, C8, F7, C9, C6, C5, C10, C12, F3, C13, C4